Computed acidities (isolated molecules, 298.15 K, from a machine-learned potential, ±0.5 kcal/mol):

CC(=O)CCc1cccc(CN)c1

| ion formed | atom | deprotonation enthalpy (kcal/mol) |
| --- | --- | --- |
| CC(=O)[CH-]Cc1cccc(CN)c1 | C | 358.4 |
| [CH2-]C(=O)CCc1cccc(CN)c1 | C | 359.5 |
| CC(=O)CCc1cccc(C[NH-])c1 | N | 384.4 |

C#CC1CCC(S)C1

| ion formed | atom | deprotonation enthalpy (kcal/mol) |
| --- | --- | --- |
| C#CC1CCC([S-])C1 | S | 347.8 |
| [C-]#CC1CCC(S)C1 | C | 372.5 |